Calculated reaction enthalpies from bond strengths (gas phase, 298.15 K, bond dissociation enthalpies in kcal/mol, from a machine-learned potential, ±0.5 kcal/mol)

COC(CCC#N)OC + hydrogen, [H][H] -> CCC(OC)OC + hydrogen cyanide, C#N
Broken: C-C in COC(CCC#N)OC 121.0, H-H in hydrogen, [H][H] 104.1
Formed: C-H in CCC(OC)OC 101.3, C-H in hydrogen cyanide, C#N 126.3
ΔH = 225.1 - 227.6 = -2.5 kcal/mol